**Reaction enthalpies from bond strengths, computed (gas phase, 298.15 K, bond dissociation enthalpies in kJ/mol, from a machine-learned potential, ±2 kJ/mol)**

O=Cc1ccccc1S + Cl (hydrogen chloride) -> O=Cc1ccc(Cl)cc1S + [H][H] (hydrogen): ΔH 64 kJ/mol
  broken: C-H in O=Cc1ccccc1S 472, Cl-H in Cl (hydrogen chloride) 431
  formed: C-Cl in O=Cc1ccc(Cl)cc1S 404, H-H in [H][H] (hydrogen) 435

C=C(C)COCB(O)O + [H][H] (hydrogen) -> COCB(O)O + C=CC (propene): ΔH -19 kJ/mol
  broken: C-C in C=C(C)COCB(O)O 400, H-H in [H][H] (hydrogen) 435
  formed: C-H in COCB(O)O 404, C-H in C=CC (propene) 450

O=Cc1ccc(C(F)(F)F)s1 + Br (hydrogen bromide) -> O=Cc1ccc(Br)s1 + FC(F)F (fluoroform): ΔH 38 kJ/mol
  broken: C-C in O=Cc1ccc(C(F)(F)F)s1 467, Br-H in Br (hydrogen bromide) 365
  formed: C-Br in O=Cc1ccc(Br)s1 348, C-H in FC(F)F (fluoroform) 446